Computed positions (Å), relaxed molecules. Atoms in no particular order

atom,x (Å),y (Å),z (Å)
H1,-1.575,-1.017,1.486
H2,-1.049,3.186,0.967
H3,1.534,-0.891,1.632
S4,0.135,-1.131,-2.554
H5,0.903,1.146,-1.183
H6,1.447,0.269,2.959
C7,-1.601,0.042,1.743
O8,1.364,-0.660,-3.103
H9,1.095,-3.126,-1.796
H10,0.243,-3.290,-3.358
C11,-0.168,2.745,1.435
H12,-1.678,0.121,2.828
C13,1.458,0.171,1.872
H14,0.713,3.261,1.049
H15,2.358,0.664,1.501
C16,0.013,0.681,-0.755
O17,0.070,-0.754,-1.017
Si18,-0.076,0.910,1.118
H19,-2.506,0.470,1.310
H20,-0.227,2.944,2.505
H21,-0.864,1.091,-1.260
O22,-1.091,-0.762,-3.181
H23,-0.699,-3.198,-1.843
C24,0.200,-2.872,-2.355

SMILES: C[Si](C)(C)COS(C)(=O)=O

atom,x (Å),y (Å),z (Å)
O1,1.145,1.513,0.728
O2,-1.218,-1.839,2.528
C3,0.164,-2.624,0.259
C4,0.104,1.791,0.197
N5,-1.415,-0.546,2.044
C6,1.083,3.700,-0.716
C7,0.749,-3.241,-0.873
O8,-0.078,2.873,-0.577
H9,1.183,-4.229,-0.860
C10,0.702,-2.453,-1.988
H11,-1.824,1.550,1.026
H12,1.060,-2.678,-2.979
H13,1.885,3.144,-1.193
H14,1.419,4.046,0.257
C15,-0.970,-0.377,0.848
C16,-1.185,1.013,0.325
H17,-1.693,1.008,-0.640
H18,-1.619,-1.787,3.398
H19,0.773,4.533,-1.336
C20,-0.322,-1.363,-0.010
H21,0.106,-3.077,1.232
S22,-0.048,-0.957,-1.670

SMILES: COC(=O)C/C(=N/O)c1cccs1

atom,x (Å),y (Å),z (Å)
F1,2.510,-0.292,-0.925
C2,0.118,-1.061,0.441
C3,1.352,0.042,-1.497
H4,1.023,-1.564,0.780
O5,-2.194,0.566,0.146
C6,-0.091,0.199,1.269
C7,0.214,-0.869,-1.069
Cl8,0.449,-2.461,-1.826
F9,1.076,1.306,-1.133
H10,-0.704,-0.452,-1.471
O11,-1.479,2.062,1.651
H12,-2.317,2.467,1.390
H13,0.737,0.900,1.188
C14,-1.361,0.929,0.937
H15,-0.715,-1.742,0.609
H16,-0.149,-0.076,2.324
F17,1.531,0.047,-2.813

SMILES: O=C(O)CC[C@H](Cl)C(F)(F)F

atom,x (Å),y (Å),z (Å)
H1,1.765,1.104,0.426
C2,-1.288,-0.654,0.905
H3,-0.764,-1.380,0.300
H4,1.538,-1.142,-2.707
O5,-0.611,2.646,0.011
C6,2.282,-0.347,-2.753
H7,-2.104,-2.265,2.198
H8,-2.346,0.254,-0.731
H9,-0.846,0.519,2.733
C10,2.596,0.128,-1.367
C11,-0.788,-0.474,2.311
O12,3.691,0.041,-0.854
H13,0.061,-1.057,2.631
H14,-3.000,-0.684,2.308
C15,-0.674,1.470,-0.251
H16,-2.467,1.143,0.794
N17,0.315,0.835,-1.046
H18,1.843,0.460,-3.335
C19,-2.084,-1.196,2.054
H20,3.192,-0.709,-3.221
C21,1.488,0.748,-0.567
C22,-1.799,0.558,0.164

SMILES: CC(=O)/C=N/C(=O)CC1CC1

atom,x (Å),y (Å),z (Å)
H1,0.091,-0.728,3.577
H2,-0.430,-1.406,-1.195
H3,1.354,0.536,3.606
C4,-0.280,-0.544,-1.842
O5,0.126,0.634,2.011
C6,-0.620,-0.071,1.145
H7,1.487,-0.857,2.495
O8,-2.294,0.340,-0.640
H9,1.624,0.019,-0.979
H10,1.353,0.679,-2.588
O11,-0.742,-1.266,1.175
C12,-1.060,0.614,-1.296
H13,-0.688,-0.796,-2.823
H14,-1.360,1.875,0.497
C15,1.198,-0.198,-1.959
C16,-1.235,0.858,0.148
H17,1.759,-1.023,-2.393
H18,-1.089,1.501,-1.921
C19,0.807,-0.164,2.985

SMILES: CC[C@H]1O[C@H]1C(=O)OC

atom,x (Å),y (Å),z (Å)
C1,-0.692,3.278,-0.050
C2,0.020,2.218,0.314
F3,-0.143,4.274,-0.754
H4,-2.985,-0.711,-2.243
O5,1.169,-1.764,1.041
H6,2.707,-2.842,1.768
C7,-2.508,-0.871,-1.288
O8,1.530,-0.345,-0.664
H9,-0.855,0.362,-1.701
C10,-1.351,-0.284,-0.990
H11,-3.009,-1.523,-0.583
H12,1.056,2.107,0.023
H13,2.811,-2.515,0.015
H14,-1.732,3.446,0.189
C15,0.793,-0.840,0.151
C16,2.561,-2.105,0.989
H17,3.168,-1.223,1.172
C18,-0.661,-0.471,0.319
H19,-1.159,-1.225,0.926
S20,-0.720,1.033,1.372

SMILES: C=C[C@H](S/C=C/F)C(=O)OC

atom,x (Å),y (Å),z (Å)
C1,-0.293,-1.874,1.574
H2,1.803,-1.688,2.021
H3,2.363,0.795,-0.589
C4,-1.723,1.324,-2.144
H5,-1.011,-1.489,0.851
O6,1.047,0.126,1.495
H7,-0.260,-2.959,1.479
Si8,1.331,1.237,0.360
O9,-0.032,1.671,-0.525
H10,-2.127,0.558,-2.795
C11,1.076,-1.292,1.313
C12,-0.580,0.768,-1.355
H13,-0.626,-1.621,2.578
H14,-2.491,1.681,-1.461
H15,-1.381,2.177,-2.726
H16,1.668,2.485,1.045
H17,1.408,-1.532,0.303
O18,-0.172,-0.367,-1.426

SMILES: CCO[SiH2]OC(C)=O

atom,x (Å),y (Å),z (Å)
H1,-2.181,-0.041,-0.827
C2,1.975,-0.326,-1.231
C3,-3.129,-1.132,0.750
C4,0.924,2.529,-0.773
H5,3.753,-1.445,-1.211
H6,-1.987,-1.410,3.920
O7,1.433,-1.938,-3.497
C8,-2.134,-0.315,0.214
C9,2.809,-1.272,-1.708
H10,2.318,3.825,0.103
C11,2.474,-2.074,-2.876
S12,0.431,0.064,-1.895
C13,-2.034,-1.108,2.885
C14,-3.089,-1.531,2.077
C15,1.642,2.997,0.246
H16,1.012,2.963,-1.761
H17,-3.936,-1.459,0.111
H18,1.559,2.568,1.233
H19,-0.214,0.043,2.978
C20,-0.025,1.379,-0.686
H21,2.253,0.252,-0.357
H22,3.212,-2.828,-3.189
H23,-1.017,1.693,-1.022
C24,-1.038,-0.296,2.367
C25,-1.091,0.103,1.033
O26,-0.062,0.919,0.637
H27,-3.863,-2.165,2.480

SMILES: C=C[C@H](Oc1ccccc1)S/C=C\C=O